**Tautomeric equilibria, calculated (isolated molecules, 298.15 K, from a machine-learned potential, ±0.4 kcal/mol)**

| tautomer A | tautomer B | ΔH (A to B) (kcal/mol) | ΔG (A to B) (kcal/mol) | B at equilibrium (%) |
| --- | --- | --- | --- | --- |
| CN(C)CC=CC(O)=CF | CN(C)CC=CC(=O)CF | -8.8 | -9.4 | >99 |
| N=C(B(O)O)C(O)O | NC(B(O)O)C(=O)O | -26.9 | -26.4 | >99 |
| NC(B(O)O)=C(O)O | NC(B(O)O)C(=O)O | -16.3 | -16.4 | >99 |
| N#CC=C(O)C=[N+]=[N-] | N#CCC(=O)C=[N+]=[N-] | -8.5 | -8.8 | >99 |